Reaction energies, computed (isolated molecules, 298.15 K, ±0.6 to 1.3 kcal/mol)

{"reaction": "Nc1cc([N+](=O)[O-])c2cc(C(=O)OC(=O)NC3CCCC3)nc(N)c2c1 + water, O ⇌ Nc1ccc2cc(C(=O)OC(=O)NC3CCCC3)nc(N)c2c1 + nitric acid, O[N+](=O)[O-]", "delta_h_kcal_per_mol": 24.8, "delta_g_kcal_per_mol": 22.9}
{"reaction": "hydrogen cyanide, C#N + Cc1ccc(C2CN2Oc2ccccc2)cc1 ⇌ N#Cc1ccc(C2CN2Oc2ccccc2)cc1 + methane, C", "delta_h_kcal_per_mol": -8.9, "delta_g_kcal_per_mol": -7.7}
{"reaction": "COC1CC(Cl)(OC)C(=O)O1 + hydrogen chloride, Cl ⇌ COC1CC(OC)C(=O)O1 + chlorine, ClCl", "delta_h_kcal_per_mol": 30.4, "delta_g_kcal_per_mol": 29.9}
{"reaction": "C=CNS(=O)(=O)CCc1ccccc1 + water, O ⇌ O=S(=O)(CCc1ccccc1)NCCO", "delta_h_kcal_per_mol": -6.1, "delta_g_kcal_per_mol": 5.4}
{"reaction": "C#CN1CCC(C=O)C(Cl)C1=O + hydrogen chloride, Cl ⇌ C#CN1CCC(C=O)CC1=O + chlorine, ClCl", "delta_h_kcal_per_mol": 25.7, "delta_g_kcal_per_mol": 24.9}
{"reaction": "O=C(CCO)C(O)CCl + hydrogen chloride, Cl ⇌ O=C(CCCl)C(O)CCl + water, O", "delta_h_kcal_per_mol": -4.7, "delta_g_kcal_per_mol": -5.4}
{"reaction": "COC(=O)CO + CS(=O)(=O)c1cccc(C(=O)O)c1 ⇌ COC(=O)COC(=O)c1cccc(S(C)(=O)=O)c1 + water, O", "delta_h_kcal_per_mol": -1.4, "delta_g_kcal_per_mol": 1.1}
{"reaction": "ethane, CC + O=CC1CC(=O)N(CO)C1 ⇌ CC(=O)C1CC(=O)N(CO)C1 + methane, C", "delta_h_kcal_per_mol": -9.7, "delta_g_kcal_per_mol": -9.1}